**Electron affinities of radicals (calculated, isolated molecules, 298.15 K, ±1.8 kJ/mol)**

radical	anion	electron affinity (kJ/mol)
[CH2]C(=O)BC	[CH2-]C(=O)BC	202
CB[CH]C(=O)O	CB[CH-]C(=O)O	290
CBCC([O])=O	CBCC(=O)[O-]	329
CB[CH]C(C)=O	CB[CH-]C(C)=O	272
CB[CH]C(N)=O	CB[CH-]C(N)=O	256